## Reaction energies, computed (gas phase, 298.15 K, ±3 kJ/mol)

reaction: type; heat of reaction (kJ/mol)
- COC(=O)c1nccc(OC(C)=O)n1 + chlorine, ClCl ⇌ COC(=O)c1nc(Cl)cc(OC(C)=O)n1 + hydrogen chloride, Cl: chlorination of the aromatic ring; -124
- COC(=O)c1nccc(OC(C)=O)n1 + methane, C ⇌ ethane, CC + COC(=O)c1nccc(OC=O)n1: exchange of groups with methane; 39
- COC(=O)c1nccc(OC(C)=O)n1 + water, O ⇌ CC(=O)Oc1ccnc(C(=O)O)n1 + methanol, CO: hydrolysis of the C(=O)-O bond; 12
- COC(=O)c1nccc(OC(C)=O)n1 + water, O ⇌ acetic acid, CC(=O)O + COC(=O)c1nccc(O)n1: hydrolysis of the C(=O)-O bond; -38
- COC(=O)c1nccc(S(C)(=O)=O)n1 + methane, C ⇌ methyl formate, COC=O + Cc1nccc(S(C)(=O)=O)n1: exchange of groups with methane; -1
- COC(=O)c1nccc(S(C)(=O)=O)n1 + water, O ⇌ methanol, CO + CS(=O)(=O)c1ccnc(C(=O)O)n1: hydrolysis of the C(=O)-O bond; 17
- COC(=O)c1nccc(S(C)(=O)=O)n1 + chlorine, ClCl ⇌ COC(=O)c1ncc(Cl)c(S(C)(=O)=O)n1 + hydrogen chloride, Cl: chlorination of the aromatic ring; -101
- COC(=O)c1nccc(S(C)(=O)=O)n1 + chlorine, ClCl ⇌ COC(=O)c1nc(Cl)cc(S(C)(=O)=O)n1 + hydrogen chloride, Cl: chlorination of the aromatic ring; -123
- COC(=O)c1nccc(S)n1 + nitric acid, O[N+](=O)[O-] ⇌ COC(=O)c1ncc([N+](=O)[O-])c(S)n1 + water, O: nitration of the aromatic ring with nitric acid; -92
- COC(=O)c1nccc(S)n1 + water, O ⇌ methanol, CO + O=C(O)c1nccc(S)n1: hydrolysis of the C(=O)-O bond; 11
- COC(=O)c1nccc(S)n1 + methane, C ⇌ methyl formate, COC=O + Cc1nccc(S)n1: exchange of groups with methane; 0
- COC(=O)c1nccc(S)n1 + chlorine, ClCl ⇌ O=C(OCCl)c1nccc(S)n1 + hydrogen chloride, Cl: chlorination of a saturated carbon; -116
- COC(=O)c1ncccn1 + chlorine, ClCl ⇌ O=C(OCCl)c1ncccn1 + hydrogen chloride, Cl: chlorination of a saturated carbon; -111
- COC(=O)c1ncccn1 + nitric acid, O[N+](=O)[O-] ⇌ COC(=O)c1nccc([N+](=O)[O-])n1 + water, O: nitration of the aromatic ring with nitric acid; -108
- COC(=O)c1ncccn1 + chlorine, ClCl ⇌ COC(=O)c1nccc(Cl)n1 + hydrogen chloride, Cl: chlorination of the aromatic ring; -127
- COC(=O)c1ncccn1 + water, O ⇌ methanol, CO + O=C(O)c1ncccn1: hydrolysis of the C(=O)-O bond; 12